Geometry (calculated, isolated molecules, Å, at the energy minimum):

26
C10H11NO4
H -0.59 0.73 3.55
H -0.36 -3.74 -2.81
C -0.07 4.45 1.00
O -0.51 -3.09 -3.50
H -0.82 -1.75 3.51
H -0.22 -0.52 -2.13
C -0.36 3.02 0.68
O 0.73 -3.22 -0.88
C -0.50 -1.22 2.62
C 0.44 -2.03 -0.92
C 0.18 -1.24 0.31
N 0.34 -1.36 -2.11
C -0.38 0.16 2.65
C -0.22 -1.92 1.46
C 0.49 -2.12 -3.33
C 0.03 0.83 1.51
H 0.42 -1.44 -4.16
O 0.21 2.21 1.62
C 0.32 0.15 0.34
H 1.48 -2.58 -3.30
H -0.31 -3.00 1.41
O -1.00 2.61 -0.25
H -0.50 4.69 1.97
H -0.50 5.08 0.23
H 0.67 0.69 -0.53
H 1.00 4.60 1.06
SMILES: CC(=O)Oc1cccc(C(=O)NCO)c1

26
C10H11NO3S
H 0.14 -2.03 -0.76
C -1.12 1.40 2.32
H -0.57 -4.59 1.62
O 0.14 2.62 -0.87
O 0.65 -2.44 2.28
N 0.62 -2.43 0.02
C -0.16 1.73 0.15
S -0.49 -4.93 0.33
H -1.19 3.26 1.22
C -0.17 2.27 -2.15
C 0.92 -3.84 -0.03
C 0.29 0.42 0.12
H 1.26 -4.10 -1.03
C -0.86 2.23 1.24
C 0.01 -0.41 1.21
H -0.86 -0.58 3.15
C 0.45 -1.84 1.24
H -0.17 3.16 -4.07
H 0.86 0.06 -0.72
C 0.26 3.35 -3.10
O -0.69 1.23 -2.45
H 1.35 3.33 -3.18
H -1.66 1.78 3.18
H 1.71 -4.05 0.69
H -0.03 4.32 -2.72
C -0.68 0.08 2.31
SMILES: CC(=O)Oc1cccc(C(=O)NCS)c1

27
C10H10N2O5
C 1.14 1.35 2.49
C 0.29 -0.40 0.49
C 3.71 -2.71 -0.98
H 3.46 -3.60 -0.40
N -3.60 1.88 -1.89
C -1.97 0.70 0.50
N -2.21 0.20 -0.77
H -1.42 0.11 -1.38
O 2.49 -1.44 0.57
C 2.66 -1.66 -0.77
C -0.16 1.43 2.00
H -3.64 -0.18 -2.22
O -2.60 2.58 -1.93
C 2.02 0.40 1.97
H 3.78 -2.94 -2.03
O -4.71 2.19 -2.26
H 4.66 -2.33 -0.61
C 1.59 -0.46 0.98
C -0.58 0.56 1.00
H 3.04 0.32 2.33
H 1.47 2.02 3.26
H -0.86 2.15 2.39
H -0.03 -1.11 -0.26
O 2.05 -1.09 -1.63
O -2.86 1.21 1.15
C -3.46 0.45 -1.36
H -4.26 0.35 -0.63
SMILES: CC(=O)Oc1cccc(C(=O)NC[N+](=O)[O-])c1